## Bond lengths and angles (computed, gas phase, atoms numbered as in the SMILES, hydrogens last)

### COc1ccc(/C(Cc2cccs2)=N/O)cc1

| bond | length (Å) |
| --- | --- |
| C1-O2 | 1.415 |
| O2-C3 | 1.358 |
| C3:C4 | 1.390 |
| C4:C5 | 1.395 |
| C5:C6 | 1.391 |
| C6-C7 | 1.476 |
| C7-C8 | 1.506 |
| C8-C9 | 1.504 |
| C9:C10 | 1.366 |
| C10:C11 | 1.423 |
| C11:C12 | 1.364 |
| C12:S13 | 1.714 |
| C7=N14 | 1.283 |
| N14-O15 | 1.404 |
| C6:C16 | 1.403 |
| C16:C17 | 1.379 |
| C17:C3 | 1.399 |
| S13:C9 | 1.721 |

| angle | value (degrees) |
| --- | --- |
| C1-O2-C3 | 116.8 |
| O2-C3-C4 | 124.5 |
| O2-C3-C17 | 115.7 |
| C4-C3-C17 | 119.7 |
| C3-C4-C5 | 119.5 |
| C4-C5-C6 | 121.4 |
| C5-C6-C7 | 120.7 |
| C5-C6-C16 | 118.3 |
| C7-C6-C16 | 121.0 |
| C6-C7-C8 | 120.0 |
| C6-C7-N14 | 116.7 |
| C8-C7-N14 | 123.4 |
| C7-C8-C9 | 111.8 |
| C8-C9-C10 | 128.5 |

### COc1ccc(/C(Cc2cccs2)=N\O)cc1

| bond | length (Å) |
| --- | --- |
| C1-O2 | 1.415 |
| O2-C3 | 1.358 |
| C3:C4 | 1.392 |
| C4:C5 | 1.392 |
| C5:C6 | 1.391 |
| C6-C7 | 1.478 |
| C7-C8 | 1.508 |
| C8-C9 | 1.499 |
| C9:C10 | 1.366 |
| C10:C11 | 1.423 |
| C11:C12 | 1.364 |
| C12:S13 | 1.713 |
| C7=N14 | 1.282 |
| N14-O15 | 1.404 |
| C6:C16 | 1.400 |
| C16:C17 | 1.382 |
| C17:C3 | 1.396 |
| S13:C9 | 1.721 |

| angle | value (degrees) |
| --- | --- |
| C1-O2-C3 | 116.9 |
| O2-C3-C4 | 124.4 |
| O2-C3-C17 | 115.8 |
| C4-C3-C17 | 119.7 |
| C3-C4-C5 | 119.7 |
| C4-C5-C6 | 121.2 |
| C5-C6-C7 | 121.9 |
| C5-C6-C16 | 118.3 |
| C7-C6-C16 | 119.8 |
| C6-C7-C8 | 118.7 |
| C6-C7-N14 | 126.9 |
| C8-C7-N14 | 114.3 |
| C7-C8-C9 | 111.7 |
| C8-C9-C10 | 128.4 |

### COc1ccc(C/C(=N\O)C(F)(F)F)cc1

| bond | length (Å) |
| --- | --- |
| C1-O2 | 1.414 |
| O2-C3 | 1.359 |
| C3:C4 | 1.390 |
| C4:C5 | 1.395 |
| C5:C6 | 1.387 |
| C6-C7 | 1.512 |
| C7-C8 | 1.503 |
| C8=N9 | 1.274 |
| N9-O10 | 1.392 |
| C8-C11 | 1.508 |
| C11-F12 | 1.322 |
| C11-F13 | 1.343 |
| C11-F14 | 1.338 |
| C6:C15 | 1.399 |
| C15:C16 | 1.383 |
| C16:C3 | 1.397 |

| angle | value (degrees) |
| --- | --- |
| C1-O2-C3 | 116.8 |
| O2-C3-C4 | 124.5 |
| O2-C3-C16 | 115.8 |
| C4-C3-C16 | 119.7 |
| C3-C4-C5 | 119.4 |
| C4-C5-C6 | 121.5 |
| C5-C6-C7 | 120.9 |
| C5-C6-C15 | 118.4 |
| C7-C6-C15 | 120.7 |
| C6-C7-C8 | 112.7 |
| C7-C8-N9 | 127.6 |
| C7-C8-C11 | 117.7 |
| N9-C8-C11 | 114.7 |
| C8-N9-O10 | 111.8 |

### COc1ccc(C/C(=N/O)c2ccncc2)cc1

| bond | length (Å) |
| --- | --- |
| C1-O2 | 1.414 |
| O2-C3 | 1.359 |
| C3:C4 | 1.390 |
| C4:C5 | 1.396 |
| C5:C6 | 1.387 |
| C6-C7 | 1.509 |
| C7-C8 | 1.504 |
| C8=N9 | 1.280 |
| N9-O10 | 1.403 |
| C8-C11 | 1.483 |
| C11:C12 | 1.392 |
| C12:C13 | 1.390 |
| C13:N14 | 1.334 |
| N14:C15 | 1.336 |
| C15:C16 | 1.388 |
| C6:C17 | 1.399 |
| C17:C18 | 1.382 |
| C18:C3 | 1.397 |
| C16:C11 | 1.391 |

| angle | value (degrees) |
| --- | --- |
| C1-O2-C3 | 116.9 |
| O2-C3-C4 | 124.5 |
| O2-C3-C18 | 115.7 |
| C4-C3-C18 | 119.8 |
| C3-C4-C5 | 119.4 |
| C4-C5-C6 | 121.5 |
| C5-C6-C7 | 121.7 |
| C5-C6-C17 | 118.3 |
| C7-C6-C17 | 120.0 |
| C6-C7-C8 | 110.5 |
| C7-C8-N9 | 116.6 |
| C7-C8-C11 | 118.2 |
| N9-C8-C11 | 125.2 |
| C8-N9-O10 | 112.0 |

### COc1ccc(C/C(=N\O)c2ccncc2)cc1

| bond | length (Å) |
| --- | --- |
| C1-O2 | 1.414 |
| O2-C3 | 1.360 |
| C3:C4 | 1.392 |
| C4:C5 | 1.394 |
| C5:C6 | 1.389 |
| C6-C7 | 1.514 |
| C7-C8 | 1.503 |
| C8=N9 | 1.283 |
| N9-O10 | 1.399 |
| C8-C11 | 1.480 |
| C11:C12 | 1.393 |
| C12:C13 | 1.391 |
| C13:N14 | 1.333 |
| N14:C15 | 1.338 |
| C15:C16 | 1.386 |
| C6:C17 | 1.397 |
| C17:C18 | 1.384 |
| C18:C3 | 1.395 |
| C16:C11 | 1.396 |

| angle | value (degrees) |
| --- | --- |
| C1-O2-C3 | 116.9 |
| O2-C3-C4 | 124.5 |
| O2-C3-C18 | 115.8 |
| C4-C3-C18 | 119.7 |
| C3-C4-C5 | 119.6 |
| C4-C5-C6 | 121.4 |
| C5-C6-C7 | 121.4 |
| C5-C6-C17 | 118.2 |
| C7-C6-C17 | 120.4 |
| C6-C7-C8 | 112.8 |
| C7-C8-N9 | 124.4 |
| C7-C8-C11 | 120.1 |
| N9-C8-C11 | 115.5 |
| C8-N9-O10 | 112.2 |

### COc1ccc(C/C(C#N)=N/O)cc1

| bond | length (Å) |
| --- | --- |
| C1-O2 | 1.415 |
| O2-C3 | 1.358 |
| C3:C4 | 1.390 |
| C4:C5 | 1.395 |
| C5:C6 | 1.387 |
| C6-C7 | 1.508 |
| C7-C8 | 1.502 |
| C8-C9 | 1.441 |
| C9#N10 | 1.158 |
| C8=N11 | 1.281 |
| N11-O12 | 1.385 |
| C6:C13 | 1.398 |
| C13:C14 | 1.382 |
| C14:C3 | 1.398 |

| angle | value (degrees) |
| --- | --- |
| C1-O2-C3 | 116.9 |
| O2-C3-C4 | 124.5 |
| O2-C3-C14 | 115.7 |
| C4-C3-C14 | 119.8 |
| C3-C4-C5 | 119.4 |
| C4-C5-C6 | 121.4 |
| C5-C6-C7 | 121.2 |
| C5-C6-C13 | 118.5 |
| C7-C6-C13 | 120.3 |
| C6-C7-C8 | 111.2 |
| C7-C8-C9 | 118.2 |
| C7-C8-N11 | 119.3 |
| C9-C8-N11 | 122.4 |
| C8-C9-N10 | 176.3 |